**Tautomers (computed, isolated molecules, 298.15 K, ±1.7 kJ/mol)**

tautomer A: tautomer B, ΔH (A to B) (kJ/mol), ΔG (A to B) (kJ/mol), B at equilibrium (%)
CCOC(=O)CN(C)C: CCOC(O)=CN(C)C, 89, 89, <1
CCOC(=O)CSC: CCOC(O)=CSC, 101, 101, <1
CN(C)CC(=O)OCF: CN(C)C=C(O)OCF, 85, 86, <1